Geometry of CO[C@H]1Cc2nccnc2[C@H](OC[C@H]2CCCCN2)C1, C15H23N3O2 (computed, isolated molecules, Å, at the energy minimum)

43
CO[C@H]1Cc2nccnc2[C@H](OC[C@H]2CCCCN2)C1 C15H23N3O2
C -2.2738 0.7563 -3.6686
O -0.9153 1.0469 -3.4211
C -0.3661 0.2767 -2.3699
C -0.1590 -1.1769 -2.7769
C 0.7021 -1.9310 -1.8025
N 0.6643 -3.2673 -1.8674
C 1.4481 -3.9285 -1.0212
C 2.2725 -3.2731 -0.1123
N 2.3147 -1.9467 -0.0377
C 1.5253 -1.2764 -0.8819
C 1.5328 0.2250 -0.7575
O 0.7535 0.5206 0.3947
C 1.0715 1.7663 0.9849
C 0.2529 2.0066 2.2480
C -1.2584 2.0112 2.0059
C -1.8752 0.6150 1.9586
C -1.4637 -0.1842 3.1890
C 0.0503 -0.2275 3.2985
N 0.5676 1.1401 3.3798
C 0.9652 0.8972 -1.9992
H -2.4135 -0.2567 -4.0534
H -2.6196 1.4652 -4.4151
H -2.8695 0.8728 -2.7580
H -1.0336 0.3237 -1.4994
H -1.0998 -1.7158 -2.8801
H 0.3268 -1.1859 -3.7575
H 1.4207 -5.0092 -1.0665
H 2.9084 -3.8282 0.5641
H 2.5656 0.5427 -0.5821
H 0.8792 2.5877 0.2826
H 2.1404 1.7844 1.2369
H 0.5339 3.0211 2.5511
H -1.7186 2.5646 2.8273
H -1.4720 2.5587 1.0852
H -2.9619 0.7009 1.9043
H -1.5399 0.0923 1.0625
H -1.8595 -1.1995 3.1375
H -1.8683 0.2880 4.0875
H 0.4594 -0.7859 2.4495
H 0.3466 -0.7391 4.2147
H 1.5680 1.1223 3.5265
H 0.8362 1.9648 -1.8266
H 1.6613 0.7812 -2.8341

Rotational constants (GHz): 0.416, 0.272, 0.204